Proton affinities (computed, isolated molecules, 298.15 K, ±2 kJ/mol):

CN(C)CC=CC(=O)CC1CC1

ion formed                atom  proton affinity (kJ/mol)
C[NH+](C)CC=CC(=O)CC1CC1  N     996.7

CN(C)CC=CC(=O)CC=O

ion formed              atom  proton affinity (kJ/mol)
C[NH+](C)CC=CC(=O)CC=O  N     992.3

CN(C)CC=CC(=O)CCN

ion formed              atom  proton affinity (kJ/mol)
C[NH+](C)CC=CC(=O)CCN   N     987.2
CN(C)CC=CC(=O)CC[NH3+]  N     957.3

CN(C)CC=CC(=O)CCO

ion formed             atom  proton affinity (kJ/mol)
C[NH+](C)CC=CC(=O)CCO  N     988.8